Electron affinities of radicals (calculated, isolated molecules, 298.15 K, machine-learned potential, ±0.02 eV):

| radical | anion | electron affinity (eV) |
| --- | --- | --- |
| C#Cc1cccc(C(=O)[N]CF)c1 | C#Cc1cccc(C(=O)[N-]CF)c1 | 3.433 |
| [C]#Cc1cccc(C(=O)NCF)c1 | [C-]#Cc1cccc(C(=O)NCF)c1 | 3.542 |